Geometry and vibrations (calculated, isolated molecules, Å, at the energy minimum)

**C=CCc1ccc(-c2ccncc2)s1, C12H11NS**

25
C12H11NS
C -1.911 1.213 2.361
C -1.111 0.248 1.746
H -2.032 -2.297 3.781
C 1.490 -0.976 -3.386
H 1.461 -2.918 -4.200
C 2.137 0.049 -2.501
H -3.315 1.597 3.934
C -0.259 0.581 0.605
H 3.069 -0.358 -2.104
H 2.869 -2.535 -3.065
C -1.162 -1.042 2.278
S 0.483 -0.653 -0.347
N -2.748 -0.379 3.961
H -1.938 2.229 1.996
H 1.304 2.640 -1.522
H 0.576 -0.674 -3.883
C 0.929 1.770 -1.004
C 1.964 -2.208 -3.561
H -0.564 -1.840 1.862
C -1.986 -1.298 3.365
C -2.694 0.855 3.449
H 2.394 0.937 -3.082
C 1.247 0.493 -1.379
C 0.073 1.822 0.125
H -0.275 2.742 0.570

Harmonic vibrations (cm^-1): 8, 33, 57, 74, 122, 146, 229, 276, 289, 366, 381, 403, 407, 494, 551, 560, 590, 652, 674, 704, 722, 747, 769, 814, 832, 871, 891, 911, 941, 958, 977, 989, 1002, 1008, 1017, 1070, 1094, 1112, 1117, 1188, 1224, 1244, 1246, 1267, 1294, 1314, 1326, 1356, 1384, 1445, 1457, 1479, 1507, 1540, 1586, 1602, 1644, 1693, 3033, 3079, 3143, 3160, 3172, 3175, 3193, 3204, 3207, 3223, 3238
Zero-point energy: 517 kJ/mol
Entropy at 298.15 K (vibrations below 60 cm^-1 counted as 60): 469.6 J/(mol K)
Rotational constants (GHz): 1.751, 0.301, 0.263

**C=CCc1ccc(Cc2ccccc2)s1, C14H14S**

29
C14H14S
C -1.177 -0.246 0.620
H 4.351 -0.858 2.158
H -1.563 1.941 -1.154
H -1.297 -1.966 -2.865
H -0.512 -0.987 -4.991
H 2.679 0.834 2.416
C 0.650 0.173 2.265
H -2.605 0.820 1.822
C -0.606 1.035 -4.279
H -0.669 1.269 3.562
C -1.495 -0.079 -1.870
C -1.344 1.302 -2.000
C -1.984 -0.672 -0.569
C -0.748 -0.341 -4.157
C -0.906 1.856 -3.195
C 2.555 -1.128 3.223
H -0.796 2.928 -3.282
C -1.191 -0.893 -2.957
C 1.966 0.230 2.981
H 4.116 -2.515 2.941
H 1.950 -1.816 3.804
C -1.588 0.477 1.702
H -1.992 -1.760 -0.652
C -0.545 0.715 2.643
S 0.497 -0.639 0.749
H 1.794 0.738 3.933
H -3.016 -0.362 -0.390
C 3.736 -1.522 2.751
H -0.262 1.466 -5.208

Harmonic vibrations (cm^-1): 13, 18, 40, 51, 70, 117, 175, 224, 241, 322, 333, 358, 400, 410, 464, 512, 533, 574, 605, 628, 657, 680, 710, 718, 755, 778, 809, 830, 859, 879, 910, 916, 938, 942, 956, 988, 1005, 1018, 1019, 1050, 1050, 1100, 1114, 1154, 1172, 1188, 1199, 1213, 1226, 1235, 1275, 1304, 1316, 1328, 1343, 1368, 1382, 1456, 1477, 1479, 1490, 1532, 1537, 1598, 1634, 1654, 1692, 3031, 3036, 3077, 3080, 3143, 3157, 3170, 3172, 3186, 3195, 3198, 3207, 3212, 3238
Zero-point energy: 623 kJ/mol
Entropy at 298.15 K (vibrations below 60 cm^-1 counted as 60): 498.4 J/(mol K)
Rotational constants (GHz): 1.090, 0.273, 0.249

**C=CCc1ccc(Cl)s1, C7H7ClS**

16
C7H7ClS
H 2.296 -0.345 0.275
C -0.453 -0.122 -0.276
H 0.914 0.254 -1.821
H 2.148 2.717 0.275
H -2.881 -2.439 -0.353
Cl -3.318 -1.380 2.438
C 1.912 0.638 0.028
H -0.960 -1.452 -1.886
C 0.687 0.674 -0.839
H 3.400 1.652 1.121
C -2.204 -1.651 -0.064
H 0.387 1.712 -0.994
S -1.036 0.172 1.323
C 2.518 1.725 0.501
C -1.167 -1.115 -0.881
C -2.243 -1.040 1.152

Harmonic vibrations (cm^-1): 35, 68, 107, 186, 227, 310, 341, 387, 444, 508, 567, 581, 669, 713, 758, 808, 879, 910, 941, 956, 1016, 1021, 1084, 1119, 1184, 1223, 1267, 1310, 1324, 1370, 1458, 1478, 1501, 1590, 1692, 3032, 3078, 3144, 3158, 3208, 3236, 3239
Zero-point energy: 312 kJ/mol
Entropy at 298.15 K (vibrations below 60 cm^-1 counted as 60): 399.9 J/(mol K)
Rotational constants (GHz): 3.030, 0.624, 0.534